Reaction energies, calculated (gas phase, 298.15 K, machine-learned potential, ±0.03 eV)

reaction: ΔH (eV) | Gibbs energy of reaction (eV) | log10 K
CCC(O)CC(CSC)=NO + water, O ⇌ CCC(O)CC(=O)CSC + hydroxylamine, NO: 0.392 | 0.299 | -5.0
CCC(O)CC(CSC)=NC + water, O ⇌ CCC(O)CC(=O)CSC + methylamine, CN: 0.001 | -0.055 | 0.9
CCC(O)CC(O)(O)CSC ⇌ CCC(O)CC(=O)CSC + water, O: 0.234 | -0.288 | 4.9
propane, CCC + CSCC(=O)CCO ⇌ CCC(O)CC(=O)CSC + methane, C: -0.309 | -0.222 | 3.8
CP(C)C1([N+](=O)[O-])CC(Cl)CC(N)N1 + hydrogen chloride, Cl ⇌ CP(C)C1([N+](=O)[O-])CCCC(N)N1 + chlorine, ClCl: 1.324 | 1.303 | -22.0
CP(C)C1([N+](=O)[O-])NC(N)CCC1Cl + hydrogen chloride, Cl ⇌ CP(C)C1([N+](=O)[O-])CCCC(N)N1 + chlorine, ClCl: 1.091 | 1.049 | -17.7
CP(C)C1(N)CCCC(N)N1 + 2 water, O ⇌ CP(C)C1([N+](=O)[O-])CCCC(N)N1 + 3 hydrogen, [H][H]: 4.297 | 4.172 | -70.5
NCC1C=CC(=O)O1 + hydrogen chloride, Cl ⇌ NCC1CC(Cl)C(=O)O1: -0.379 | 0.084 | -1.4
NC(Cl)C1CC(Cl)C(=O)O1 + hydrogen chloride, Cl ⇌ NCC1CC(Cl)C(=O)O1 + chlorine, ClCl: 1.426 | 1.396 | -23.6
CC1CC(Cl)C(=O)O1 + methylamine, CN ⇌ NCC1CC(Cl)C(=O)O1 + methane, C: -0.241 | -0.151 | 2.6
NCC1CC(O)C(=O)O1 + hydrogen chloride, Cl ⇌ NCC1CC(Cl)C(=O)O1 + water, O: -0.093 | -0.115 | 2.0
Cc1cccc(C(=O)OCS)c1Cl + hydrogen chloride, Cl ⇌ Cc1cccc(C(=O)OCS)c1 + chlorine, ClCl: 1.057 | 1.007 | -17.0
Cc1ccc(Cl)c(C(=O)OCS)c1 + hydrogen chloride, Cl ⇌ Cc1cccc(C(=O)OCS)c1 + chlorine, ClCl: 1.051 | 1.028 | -17.4
Cc1cccc(C(=O)OC(S)Cl)c1 + hydrogen chloride, Cl ⇌ Cc1cccc(C(=O)OCS)c1 + chlorine, ClCl: 1.106 | 1.078 | -18.2
Cc1cccc(C)c1 + O=COCS ⇌ Cc1cccc(C(=O)OCS)c1 + methane, C: -0.465 | -0.332 | 5.6
isobutane, CC(C)C + CNC(=O)OCCO ⇌ CC(C)CNC(=O)OCCO + methane, C: -0.207 | -0.101 | 1.7
CC(C)CNC(=O)OCC(O)Cl + hydrogen chloride, Cl ⇌ CC(C)CNC(=O)OCCO + chlorine, ClCl: 1.488 | 1.434 | -24.2
CC(C)CN + O=C(O)OCCO ⇌ CC(C)CNC(=O)OCCO + water, O: -0.444 | -0.357 | 6.0
CC(C)C(Cl)NC(=O)OCCO + hydrogen chloride, Cl ⇌ CC(C)CNC(=O)OCCO + chlorine, ClCl: 1.371 | 1.331 | -22.5
N[N+](=O)[O-] + O=C(O)NO ⇌ O=C(NO)N[N+](=O)[O-] + water, O: 0.173 | 0.220 | -3.7
hydroxylamine, NO + O=C(O)N[N+](=O)[O-] ⇌ O=C(NO)N[N+](=O)[O-] + water, O: -0.121 | -0.068 | 1.1
CC(C)CC(Br)CCc1ccccc1 ⇌ CC(C)C=CCCc1ccccc1 + hydrogen bromide, Br: 0.793 | 0.290 | -4.9
CC(C)C=CC(Cl)Cc1ccccc1 + hydrogen chloride, Cl ⇌ CC(C)C=CCCc1ccccc1 + chlorine, ClCl: 1.334 | 1.302 | -22.0
CC(C)C=CCCc1cccc([N+](=O)[O-])c1 + water, O ⇌ CC(C)C=CCCc1ccccc1 + nitric acid, O[N+](=O)[O-]: 1.353 | 1.263 | -21.3
CC(C)C1CC=CCC1CCc1ccccc1 ⇌ CC(C)C=CCCc1ccccc1 + 1,3-butadiene, C=CC=C: 1.559 | 0.895 | -15.1